Conformers, computed (gas phase, atoms numbered as in the SMILES, hydrogens last, ±0.1 kcal/mol)

CC(=O)c1ccc(CO)c(C(C)(C)C)c1:

conformer: shape | ΔE (kcal/mol)
1: C1-C2-C4-C5 0°; C6-C7-C8-O9 -75°; C7-C8-O9-H23 -51°; C7-C10-C11-C12 -57° | 0.00
2: C1-C2-C4-C5 180°; C6-C7-C8-O9 -72°; C7-C8-O9-H23 -48°; C7-C10-C11-C12 -176° | 0.38
3: C1-C2-C4-C5 2°; C6-C7-C8-O9 115°; C7-C8-O9-H23 -57°; C7-C10-C11-C12 90° | 0.81
4: C1-C2-C4-C5 180°; C6-C7-C8-O9 116°; C7-C8-O9-H23 -59°; C7-C10-C11-C12 90° | 0.89
5: C1-C2-C4-C5 -180°; C6-C7-C8-O9 -24°; C7-C8-O9-H23 175°; C7-C10-C11-C12 172° | 1.24

CC(=O)c1ccc(N)cc1C(C)C:

1: C1-C2-C4-C5 19°; C6-C7-N8-H19 25°; C9-C10-C11-C12 90° | 0.00
2: C1-C2-C4-C5 -17°; C6-C7-N8-H19 24°; C9-C10-C11-C12 -91° | 0.03
3: C1-C2-C4-C5 25°; C6-C7-N8-H19 26°; C9-C10-C11-C12 102° | 2.66
4: C1-C2-C4-C5 -25°; C6-C7-N8-H19 25°; C9-C10-C11-C12 128° | 2.71
5: C1-C2-C4-C5 -117°; C6-C7-N8-H19 -156°; C9-C10-C11-C12 95° | 6.32

CC(=O)c1ccc([N+](=O)[O-])c(C(F)(F)F)c1:

1: C1-C2-C4-C5 -178°; C6-C7-N8-O9 46°; C7-C11-C12-F13 157° | 0.00
2: C1-C2-C4-C5 -1°; C6-C7-N8-O9 132°; C7-C11-C12-F13 83° | 0.31

CC(C)(C)c1ccc(C(=O)O)c(O)c1:

1: C1-C2-C5-C6 0°; C7-C8-C9-O10 -180°; C8-C9-O11-H26 180°; C8-C12-O13-H27 0°; hydrogen bond O13-H···O10 1.76 Å | 0.00
2: C1-C2-C5-C6 120°; C7-C8-C9-O10 0°; C8-C9-O11-H26 -180°; C8-C12-O13-H27 0° | 3.80
3: C1-C2-C5-C6 -3°; C7-C8-C9-O10 -179°; C8-C9-O11-H26 0°; C8-C12-O13-H27 0°; hydrogen bond O13-H···O10 1.71 Å | 5.39

CC(C)(C)c1ccc(CN)cc1C(C)(C)C:

1: C1-C2-C5-C6 133°; C7-C8-C9-N10 -130°; C8-C9-N10-H30 63°; C11-C12-C13-C14 137° | 0.00
2: C1-C2-C5-C6 -15°; C7-C8-C9-N10 -96°; C8-C9-N10-H30 -59°; C11-C12-C13-C14 100° | 0.00
3: C1-C2-C5-C6 -20°; C7-C8-C9-N10 85°; C8-C9-N10-H30 -58°; C11-C12-C13-C14 97° | 0.03
4: C1-C2-C5-C6 18°; C7-C8-C9-N10 44°; C8-C9-N10-H30 63°; C11-C12-C13-C14 17° | 0.17

CC(C)(C)c1ccc(CN)cc1N:

1: C1-C2-C5-C6 -122°; C7-C8-C9-N10 149°; C8-C9-N10-H27 -65°; C11-C12-N13-H30 -21° | 0.00
2: C1-C2-C5-C6 -122°; C7-C8-C9-N10 85°; C8-C9-N10-H27 -58°; C11-C12-N13-H30 -22° | 0.01
3: C1-C2-C5-C6 4°; C7-C8-C9-N10 40°; C8-C9-N10-H27 -179°; C11-C12-N13-H30 21° | 0.42